## Reaction energies, computed (isolated molecules, 298.15 K, ±0.6 kcal/mol)

| reaction | type | heat of reaction (kcal/mol) | ΔG (kcal/mol) |
| --- | --- | --- | --- |
| FC(F)C1NCC(S)C1Cl + Cl → FC(F)C1CC(S)CN1 + ClCl | reverse of the chlorination of a saturated carbon | 29.0 | 28.1 |
| FC(F)C1(Cl)CC(S)CN1 + Cl → FC(F)C1CC(S)CN1 + ClCl | reverse of the chlorination of a saturated carbon | 32.3 | 31.9 |
| FC(F)C1CC2(Cl)OCCC12 + Cl → FC(F)C1CC2OCCC21 + ClCl | reverse of the chlorination of a saturated carbon | 33.9 | 33.5 |
| CC1CC2OCCC12 + FCF → FC(F)C1CC2OCCC21 + C | reverse of the exchange of groups with methane | -9.6 | -7.7 |